## Vibrations of Cn1c(OC(F)(F)F)nc2cc(N)c(O)nc21, C8H7F3N4O2 (computed, gas phase, harmonic)

Harmonic vibrations (cm^-1): 13, 27, 57, 97, 100, 118, 176, 214, 231, 264, 282, 309, 330, 348, 402, 411, 423, 456, 482, 490, 546, 564, 626, 637, 658, 676, 697, 718, 731, 762, 774, 820, 857, 894, 915, 1001, 1116, 1121, 1160, 1188, 1206, 1216, 1254, 1268, 1288, 1318, 1332, 1384, 1438, 1447, 1481, 1503, 1514, 1537, 1542, 1601, 1652, 1658, 1682, 3061, 3138, 3165, 3198, 3564, 3669, 3808
Zero-point energy: 434 kJ/mol
Entropy at 298.15 K (vibrations below 60 cm^-1 counted as 60): 511.2 J/(mol K)
Rotational constants (GHz): 1.235, 0.239, 0.208